# Enthalpies of isomers, computed (isolated molecules, 298.15 K, ±0.6 kJ/mol)

## C2H3FO

| isomer | relative enthalpy (kJ/mol) |
| --- | --- |
| O/C=C\F | 0.0 |
| O/C=C/F | 16.8 |

## C2H2FN3

| isomer | relative enthalpy (kJ/mol) |
| --- | --- |
| [N-]=[N+]=N/C=C\F | 0.0 |
| [N-]=[N+]=N/C=C/F | 3.4 |